# Vibrations (calculated, gas phase, harmonic)

## CC(=O)[C@@H]1NC(=O)[C@H]1CC(=O)O, C7H9NO4

Vibrational wavenumbers, cm⁻¹: 36, 44, 67, 83, 111, 139, 170, 217, 240, 313, 365, 404, 490, 521, 527, 580, 612, 636, 660, 692, 758, 835, 899, 925, 964, 973, 1003, 1065, 1084, 1131, 1156, 1175, 1193, 1218, 1220, 1280, 1307, 1356, 1358, 1394, 1410, 1438, 1462, 1479, 1486, 1775, 1810, 1864, 3045, 3054, 3058, 3095, 3109, 3121, 3170, 3609, 3770
Zero-point energy: 424 kJ/mol
Entropy at 298.15 K (vibrations below 60 cm^-1 counted as 60): 462.2 J/(mol K)
Rotational constants (GHz): 1.200, 0.729, 0.488

## COc1ccc(P(C)(C)=O)cc1, C9H13O2P

Vibrational wavenumbers, cm⁻¹: 42, 68, 108, 123, 178, 193, 208, 211, 255, 259, 280, 313, 344, 396, 419, 427, 496, 534, 627, 642, 720, 728, 742, 817, 835, 836, 854, 872, 915, 951, 968, 993, 1030, 1077, 1126, 1146, 1182, 1197, 1214, 1248, 1290, 1323, 1326, 1337, 1338, 1436, 1453, 1460, 1464, 1475, 1480, 1508, 1517, 1543, 1617, 1650, 3027, 3043, 3044, 3097, 3134, 3138, 3144, 3145, 3163, 3168, 3192, 3207, 3223
Zero-point energy: 535 kJ/mol
Entropy at 298.15 K (vibrations below 60 cm^-1 counted as 60): 466.6 J/(mol K)
Rotational constants (GHz): 2.153, 0.402, 0.374

## [SiH3]c1ccc(-c2ccc(Cl)cc2)o1, C10H9ClOSi

Vibrational wavenumbers, cm⁻¹: 26, 58, 78, 103, 129, 180, 206, 267, 298, 343, 410, 424, 478, 505, 536, 589, 640, 664, 670, 715, 727, 748, 802, 837, 850, 875, 928, 939, 950, 959, 966, 974, 984, 1033, 1038, 1079, 1122, 1125, 1171, 1199, 1228, 1295, 1308, 1328, 1367, 1438, 1509, 1545, 1604, 1628, 1654, 2262, 2262, 2272, 3193, 3204, 3214, 3218, 3253, 3268
Zero-point energy: 411 kJ/mol
Entropy at 298.15 K (vibrations below 60 cm^-1 counted as 60): 461.7 J/(mol K)
Rotational constants (GHz): 2.210, 0.235, 0.213

## COC(=O)[C@@H]1CC[C@@H](C(=O)O[C@@H]2CCCCC[C@H]3NC[C@H]32)C1, C17H27NO4

Vibrational wavenumbers, cm⁻¹: 13, 23, 27, 37, 54, 66, 99, 118, 127, 138, 151, 163, 192, 201, 216, 226, 268, 275, 302, 309, 338, 349, 371, 390, 414, 429, 452, 481, 520, 564, 585, 642, 664, 669, 726, 757, 762, 790, 798, 819, 834, 856, 868, 877, 891, 916, 933, 937, 948, 958, 980, 990, 992, 1013, 1024, 1028, 1041, 1052, 1058, 1068, 1072, 1095, 1107, 1108, 1128, 1146, 1160, 1168, 1180, 1185, 1192, 1198, 1208, 1212, 1218, 1229, 1234, 1240, 1254, 1269, 1282, 1285, 1307, 1310, 1321, 1336, 1337, 1341, 1352, 1357, 1360, 1375, 1380, 1391, 1395, 1400, 1409, 1415, 1421, 1423, 1479, 1484, 1488, 1490, 1491, 1495, 1496, 1507, 1508, 1509, 1511, 1526, 1780, 1784, 2969, 3022, 3024, 3024, 3033, 3035, 3040, 3054, 3059, 3061, 3066, 3066, 3073, 3079, 3083, 3087, 3088, 3096, 3100, 3105, 3106, 3118, 3132, 3135, 3148, 3180, 3529
Zero-point energy: 1134 kJ/mol
Entropy at 298.15 K (vibrations below 60 cm^-1 counted as 60): 635.3 J/(mol K)
Rotational constants (GHz): 0.746, 0.112, 0.105